## Conformers of C[C@@H]1[C@H]2CC[C@@]12CC(=O)[C@@H]1CCC[C@@H](OC(F)(F)F)CC1 (computed, isolated molecules, atoms numbered as in the SMILES, hydrogens last, ±0.4 kJ/mol)

conformer  shape                                                                                                 relative energy (kJ/mol)
1          C5-C6-C7-C8 -61°; C6-C7-C8-O9 92°; C7-C8-C10-C11 -90°; C13-C14-O15-C16 -127°; C14-O15-C16-F17 62°     0.00
2          C5-C6-C7-C8 -57°; C6-C7-C8-O9 -13°; C7-C8-C10-C11 -172°; C13-C14-O15-C16 -125°; C14-O15-C16-F17 -59°  4.59
3          C5-C6-C7-C8 -65°; C6-C7-C8-O9 8°; C7-C8-C10-C11 -147°; C13-C14-O15-C16 -113°; C14-O15-C16-F17 -61°    4.65
4          C5-C6-C7-C8 -52°; C6-C7-C8-O9 119°; C7-C8-C10-C11 -55°; C13-C14-O15-C16 -139°; C14-O15-C16-F17 63°    5.48
5          C5-C6-C7-C8 -59°; C6-C7-C8-O9 -2°; C7-C8-C10-C11 -128°; C13-C14-O15-C16 -108°; C14-O15-C16-F17 -62°   5.92